Calculated tautomeric equilibria (isolated molecules, 298.15 K, machine-learned potential, ±0.4 kcal/mol)

tautomer A,tautomer B,ΔH (A to B) (kcal/mol),ΔG (A to B) (kcal/mol),B at equilibrium (%)
C=C(O)C=CCC1CC1,CC(=O)C=CCC1CC1,-10.6,-11.1,>99
CC(=O)CC=CC1CC1,CC(=O)C=CCC1CC1,-1.6,-1.4,91
CC(O)=CC=CC1CC1,CC(=O)C=CCC1CC1,-6.8,-7.4,>99
C=C(O)CC=CC1CC1,CC(=O)C=CCC1CC1,-13.4,-13.6,>99
C=C(O)OCC=CBr,CC(=O)OCC=CBr,-25.8,-26.1,>99
CC=C(O)C(O)=CO,CCC(=O)C(=O)CO,-14.8,-13.9,>99
CC=C(O)C(=O)CO,CCC(=O)C(=O)CO,-1.4,-1.9,96
CCC(O)C(=O)C=O,CCC(=O)C(=O)CO,-5.5,-5.9,>99
C=CC(=O)C(O)CO,CCC(=O)C(=O)CO,-10.4,-11.2,>99
C=CCC(=O)C(=O)S,C=CC=C(O)C(=O)S,-1.2,-0.6,73
CC=CC(=O)C(O)=S,C=CC=C(O)C(=O)S,0.4,0.5,29
C=CC=C(O)C(O)=S,C=CC=C(O)C(=O)S,-2.6,-3.1,>99
CC=CC(=O)C(=O)S,C=CC=C(O)C(=O)S,3.6,4.0,<1
CC(O)=CC(N)(O)CF,CC(=O)CC(N)(O)CF,-7.5,-8.0,>99
C=C(O)CC(N)(O)CF,CC(=O)CC(N)(O)CF,-11.5,-11.9,>99
C=C(C)C=NC(=C)O,C=C(C)C=NC(C)=O,-14.6,-15.4,>99
COCNC(O)C(=N)O,COCNC(=O)C(N)O,-14.9,-15.3,>99
COCN=C(O)C(N)O,COCNC(=O)C(N)O,-15.7,-15.9,>99
COCNC(O)=C(N)O,COCNC(=O)C(N)O,-27.1,-26.6,>99
COCNC(O)C(N)=O,COCNC(=O)C(N)O,-2.5,-2.6,99
CCC=C(O)B(O)O,CCCC(=O)B(O)O,-4.0,-4.1,>99